Calculated effects of one substituent (isolated molecules, 298.15 K, ±2 kJ/mol)

**Bond dissociation enthalpy**

substituent: molecule | product | bond dissociation enthalpy (kJ/mol)
isopropyl: 2-isopropylpyridine (CC(C)c1ccccn1) | CC(C)c1c[c]ccn1 + [H] | 467
cyclobutyl: 2-cyclobutylpyridine (c1ccc(C2CCC2)nc1) | [c]1ccnc(C2CCC2)c1 + [H] | 468
methoxymethyl: 2-methoxymethylpyridine (COCc1ccccn1) | COCc1c[c]ccn1 + [H] | 468
allyl: 2-allylpyridine (C=CCc1ccccn1) | C=CCc1c[c]ccn1 + [H] | 468
H: pyridine (c1ccncc1) | [c]1ccncc1 + [H] | 468
propargyl: 2-propargylpyridine (C#CCc1ccccn1) | C#CCc1c[c]ccn1 + [H] | 468
vinyl: 2-vinylpyridine (C=Cc1ccccn1) | C=Cc1c[c]ccn1 + [H] | 468
methylsulfinyl: 2-methylsulfinylpyridine (CS(=O)c1ccccn1) | CS(=O)c1c[c]ccn1 + [H] | 469
methylthio: 2-methylthiopyridine (CSc1ccccn1) | CSc1c[c]ccn1 + [H] | 469
propynyl: 2-propynylpyridine (CC#Cc1ccccn1) | CC#Cc1c[c]ccn1 + [H] | 469
chloromethyl: 2-chloromethylpyridine (ClCc1ccccn1) | ClCc1c[c]ccn1 + [H] | 470
methylperoxy: 2-methylperoxypyridine (COOc1ccccn1) | COOc1c[c]ccn1 + [H] | 470
formyl: 2-formylpyridine (O=Cc1ccccn1) | O=Cc1c[c]ccn1 + [H] | 470
4-nitrophenyl: 2-(4-nitrophenyl)pyridine (O=[N+]([O-])c1ccc(-c2ccccn2)cc1) | O=[N+]([O-])c1ccc(-c2c[c]ccn2)cc1 + [H] | 470
difluoromethyl: 2-difluoromethylpyridine (FC(F)c1ccccn1) | FC(F)c1c[c]ccn1 + [H] | 471
phosphono: 2-phosphonopyridine (O=P(O)(O)c1ccccn1) | O=P(O)(O)c1c[c]ccn1 + [H] | 471
nitroamino: 2-nitroaminopyridine (O=[N+]([O-])Nc1ccccn1) | O=[N+]([O-])Nc1c[c]ccn1 + [H] | 472
methylsulfonyloxy: 2-methylsulfonyloxypyridine (CS(=O)(=O)Oc1ccccn1) | CS(=O)(=O)Oc1c[c]ccn1 + [H] | 473
trifluoromethoxy: 2-trifluoromethoxypyridine (FC(F)(F)Oc1ccccn1) | FC(F)(F)Oc1c[c]ccn1 + [H] | 473
nitrooxy: 2-nitrooxypyridine (O=[N+]([O-])Oc1ccccn1) | O=[N+]([O-])Oc1c[c]ccn1 + [H] | 473

tert-butyl: CC(=O)OCC(N)CC(C)(C)C | CC(=O)O[CH]C(N)CC(C)(C)C + [H] | 411
methyl: CCC(N)COC(C)=O | CCC(N)[CH]OC(C)=O + [H] | 412
nitro: CC(=O)OCC(N)C[N+](=O)[O-] | CC(=O)O[CH]C(N)C[N+](=O)[O-] + [H] | 413
dimethylamino: CC(=O)OCC(N)CN(C)C | CC(=O)O[CH]C(N)CN(C)C + [H] | 413
H: CC(=O)OCC(C)N | CC(=O)O[CH]C(C)N + [H] | 413
cyclopropyl: CC(=O)OCC(N)CC1CC1 | CC(=O)O[CH]C(N)CC1CC1 + [H] | 413
mercapto: CC(=O)OCC(N)CS | CC(=O)O[CH]C(N)CS + [H] | 413
hydroxy: CC(=O)OCC(N)CO | CC(=O)O[CH]C(N)CO + [H] | 414
ethyl: CCCC(N)COC(C)=O | CCCC(N)[CH]OC(C)=O + [H] | 414
carbamoyl: CC(=O)OCC(N)CC(N)=O | CC(=O)O[CH]C(N)CC(N)=O + [H] | 414
cyano: CC(=O)OCC(N)CC#N | CC(=O)O[CH]C(N)CC#N + [H] | 415
carboxy: CC(=O)OCC(N)CC(=O)O | CC(=O)O[CH]C(N)CC(=O)O + [H] | 415
isopropyl: CC(=O)OCC(N)CC(C)C | CC(=O)O[CH]C(N)CC(C)C + [H] | 416
methoxy: COCC(N)COC(C)=O | COCC(N)[CH]OC(C)=O + [H] | 416
formyl: CC(=O)OCC(N)CC=O | CC(=O)O[CH]C(N)CC=O + [H] | 416
amino: CC(=O)OCC(N)CN | CC(=O)O[CH]C(N)CN + [H] | 416
ethynyl: C#CCC(N)COC(C)=O | C#CCC(N)[CH]OC(C)=O + [H] | 416
acetyl: CC(=O)CC(N)COC(C)=O | CC(=O)CC(N)[CH]OC(C)=O + [H] | 417
acetamido: CC(=O)NCC(N)COC(C)=O | CC(=O)NCC(N)[CH]OC(C)=O + [H] | 417
trifluoromethyl: CC(=O)OCC(N)CC(F)(F)F | CC(=O)O[CH]C(N)CC(F)(F)F + [H] | 418

**Proton affinity**

substituent: molecule | product | proton affinity (kJ/mol)
H: CC(=O)OC(C)C(C)C | CC(=[OH+])OC(C)C(C)C | 848
silyl: CC(=O)OC(C[SiH3])C(C)C | CC(=[OH+])OC(C[SiH3])C(C)C | 850
methyl: CCC(OC(C)=O)C(C)C | CCC(OC(C)=[OH+])C(C)C | 852
isopropyl: CC(=O)OC(CC(C)C)C(C)C | CC(=[OH+])OC(CC(C)C)C(C)C | 855
isopropenyl: C=C(C)CC(OC(C)=O)C(C)C | C=C(C)CC(OC(C)=[OH+])C(C)C | 860
phenoxy: CC(=O)OC(COc1ccccc1)C(C)C | CC(=[OH+])OC(COc1ccccc1)C(C)C | 887